**Reaction thermochemistry, computed (isolated molecules, 298.15 K, ±0.03 eV)**

| reaction | type | ΔH (eV) | ΔG (eV) |
| --- | --- | --- | --- |
| CS(=O)CC[Si](C)(C)C + methane, C ⇌ CC[Si](C)(C)C + dimethyl sulfoxide, CS(C)=O | exchange of groups with methane | 0.214 | 0.111 |